Relaxed molecules, calculated positions (Å). Atoms in the order of the SMILES, hydrogens last

15
C4H7NOS2
C 0.046 0.800 3.186
S 0.680 0.977 1.498
C -0.174 -0.356 0.800
N -0.203 -0.754 -0.422
C 0.568 -0.026 -1.349
O 1.317 0.879 -1.046
C 0.368 -0.484 -2.766
S -1.316 -0.101 -3.326
H 0.250 -0.194 3.575
H -1.017 1.017 3.230
H 0.581 1.529 3.789
H -0.764 -0.922 1.516
H 0.547 -1.553 -2.847
H 1.044 0.060 -3.419
H -1.927 -0.870 -2.418

Bonds of each atom but hydrogen, with their lengths:
C1: S2 1.812, H9 1.087, H10 1.086, H11 1.087
S2: C1 1.812, C3 1.730
C3: S2 1.730, N4 1.286, H12 1.087
N4: C3 1.286, C5 1.408
C5: N4 1.408, O6 1.213, C7 1.503
O6: C5 1.213
C7: C5 1.503, S8 1.816, H13 1.087, H14 1.086
S8: C7 1.816, H15 1.338

Double bonds: C3=N4, C5=O6

SMILES: CS/C=N\C(=O)CS


20
C8H12
C -2.484 -0.432 -0.084
C -1.411 -0.411 0.716
C -0.028 -0.293 0.251
C 1.018 -0.217 1.096
C 0.990 -0.196 2.591
C 0.181 -0.284 -1.224
C 1.341 0.426 -1.855
C -0.047 0.986 -2.003
H -2.394 -0.342 -1.158
H -3.477 -0.531 0.328
H -1.569 -0.499 1.783
H 2.006 -0.166 0.652
H 1.513 0.686 2.964
H 1.515 -1.064 2.992
H -0.013 -0.188 3.004
H -0.143 -1.189 -1.726
H 2.022 0.959 -1.212
H 1.797 -0.030 -2.720
H -0.287 1.868 -1.428
H -0.530 0.918 -2.967

Bonds of each atom but hydrogen, with their lengths:
C1: C2 1.339, H9 1.082, H10 1.080
C2: C1 1.339, C3 1.464, H11 1.082
C3: C2 1.464, C4 1.347, C6 1.490
C4: C3 1.347, C5 1.495, H12 1.084
C5: C4 1.495, H13 1.091, H14 1.091, H15 1.085
C6: C3 1.490, C7 1.499, C8 1.507, H16 1.084
C7: C6 1.499, C8 1.504, H17 1.078, H18 1.079
C8: C6 1.507, C7 1.504, H19 1.080, H20 1.080

Double bonds: C1=C2, C3=C4

SMILES: C=C/C(=C\C)C1CC1